Acidities (calculated, gas phase, 298.15 K, from a machine-learned potential, ±0.6 kcal/mol)

CC(C)(C)c1cc2cccc(Br)c2[nH]1:

ion formed                    atom  deprotonation enthalpy (kcal/mol)
CC(C)(C)c1cc2cccc(Br)c2[n-]1  N     343.3

O=CCNc1cccc([N+](=O)[O-])c1:

ion formed                       atom  deprotonation enthalpy (kcal/mol)
O=C[CH-]Nc1cccc([N+](=O)[O-])c1  C     343.7
O=CC[N-]c1cccc([N+](=O)[O-])c1   N     344.5

COCCCO:

ion formed  atom  deprotonation enthalpy (kcal/mol)
COCCC[O-]   O     376.2

CC(=O)c1cccc(C(=O)CC(C)(C)C)c1:

ion formed                           atom  deprotonation enthalpy (kcal/mol)
CC(=O)c1cccc(C(=O)[CH-]C(C)(C)C)c1   C     351.5
[CH2-]C(=O)c1cccc(C(=O)CC(C)(C)C)c1  C     356.0